## Vibrations, computed (gas phase, harmonic)

### O=C(O)C/C=C\OCC(=O)O, C6H8O5

Frequencies (harmonic, cm-1): 37, 55, 90, 115, 123, 160, 224, 280, 340, 420, 458, 510, 538, 557, 631, 662, 676, 728, 752, 797, 878, 891, 931, 959, 973, 1046, 1094, 1167, 1182, 1231, 1239, 1268, 1314, 1317, 1364, 1383, 1418, 1430, 1463, 1485, 1724, 1803, 1830, 3046, 3068, 3128, 3139, 3172, 3224, 3579, 3766
Zero-point energy: 380.8 kJ/mol
Entropy at 298.15 K (vibrations below 60 cm^-1 counted as 60): 435.1 J/(mol K)
Rotational constants (GHz): 2.128, 0.643, 0.540

### O=C(OCOc1nnco1)c1cccnc1, C9H7N3O4

Frequencies (harmonic, cm-1): 23, 29, 46, 60, 99, 142, 169, 220, 297, 339, 364, 392, 428, 450, 507, 623, 632, 647, 702, 715, 722, 742, 755, 823, 835, 842, 954, 967, 983, 998, 1017, 1019, 1032, 1044, 1059, 1067, 1127, 1132, 1147, 1195, 1221, 1256, 1274, 1299, 1349, 1362, 1419, 1455, 1463, 1496, 1511, 1567, 1621, 1641, 1658, 1805, 3126, 3179, 3196, 3207, 3208, 3222, 3305
Zero-point energy: 431.8 kJ/mol
Entropy at 298.15 K (vibrations below 60 cm^-1 counted as 60): 480.6 J/(mol K)
Rotational constants (GHz): 1.144, 0.270, 0.239

### COc1ccc(CN(C)/C=C/C(C)=O)cc1, C13H17NO2

Frequencies (harmonic, cm-1): 13, 27, 41, 67, 90, 98, 116, 134, 152, 190, 197, 249, 263, 290, 304, 344, 371, 406, 422, 434, 477, 520, 551, 589, 594, 622, 649, 722, 765, 791, 823, 837, 853, 875, 944, 955, 967, 982, 990, 1008, 1030, 1047, 1082, 1105, 1131, 1145, 1183, 1193, 1196, 1214, 1226, 1231, 1265, 1288, 1323, 1338, 1344, 1376, 1386, 1398, 1447, 1454, 1468, 1476, 1480, 1486, 1490, 1494, 1507, 1517, 1524, 1555, 1631, 1642, 1665, 1733, 3013, 3022, 3039, 3042, 3091, 3093, 3097, 3108, 3136, 3160, 3160, 3168, 3170, 3174, 3201, 3207, 3220
Zero-point energy: 729.1 kJ/mol
Entropy at 298.15 K (vibrations below 60 cm^-1 counted as 60): 548.1 J/(mol K)
Rotational constants (GHz): 1.100, 0.209, 0.191